## Torsional profiles (calculated, isolated molecules, the rest relaxed at each angle, atoms numbered as in the SMILES, hydrogens last, from a machine-learned potential, ±0.1 kcal/mol)

### O=C=CCBr

C2-C3-C4-Br5 angle (degrees): torsional energy (kcal/mol)
-165: 3.7
-150: 2.4
-135: 1.2
-120: 0.3
-105: 0.0
-90: 0.2
-75: 0.8
-60: 1.7
-45: 2.3
-30: 2.4
-15: 2.2
0: 2.2
15: 2.2
30: 2.4
45: 2.3
60: 1.7
75: 0.8
90: 0.2
105: 0.0
120: 0.3
135: 1.2
150: 2.4
165: 3.7
180: 4.3

### N#C[C@@](N)(Cl)CBr

C2-C3-C6-Br7 angle (degrees): torsional energy (kcal/mol)
-165: 3.8
-150: 5.8
-135: 8.1
-120: 9.3
-105: 8.4
-90: 6.2
-75: 3.9
-60: 2.5
-45: 2.7
-30: 4.1
-15: 6.1
0: 7.3
15: 6.4
30: 3.9
45: 1.4
60: 0.0
75: 0.3
90: 2.3
105: 5.0
120: 7.0
135: 7.1
150: 5.5
165: 3.8
180: 3.1

### O=[N+]([O-])c1ccc(C[SiH3])cc1

C6-C7-C8-Si9 angle (degrees): torsional energy (kcal/mol)
-165: 2.5
-150: 2.1
-135: 1.4
-120: 0.7
-105: 0.2
-90: 0.0
-75: 0.1
-60: 0.6
-45: 1.4
-30: 2.1
-15: 2.5
0: 2.6
15: 2.5
30: 2.1
45: 1.4
60: 0.6
75: 0.1
90: 0.0
105: 0.2
120: 0.7
135: 1.4
150: 2.1
165: 2.5
180: 2.6

### C=CCC1=CCCC1

C1-C2-C3-C4 angle (degrees): torsional energy (kcal/mol)
-165: 1.9
-150: 1.1
-135: 0.3
-120: 0.0
-105: 0.2
-90: 0.8
-75: 1.7
-60: 1.9
-45: 1.4
-30: 0.7
-15: 0.4
0: 0.8
15: 0.4
30: 0.7
45: 1.4
60: 1.9
75: 1.7
90: 0.8
105: 0.2
120: 0.0
135: 0.3
150: 1.1
165: 1.9
180: 2.4

### C1=C[C@@H]2C(=C1)C=C[C@@H]2c1ccco1

C7-C8-C9-C10 angle (degrees): torsional energy (kcal/mol)
-165: 2.9
-150: 2.3
-135: 1.7
-120: 1.1
-105: 0.8
-90: 0.7
-75: 1.0
-60: 1.1
-45: 0.6
-30: 0.1
-15: 0.0
0: 0.4
15: 1.1
30: 2.3
45: 3.8
60: 4.4
75: 3.3
90: 2.2
105: 1.3
120: 0.9
135: 1.0
150: 1.4
165: 2.3
180: 3.0